# Computed geometry and vibrations (gas phase, Å, at the energy minimum)

## BrCOCc1ccccc1, C8H9BrO

19
BrCOCc1ccccc1 C8H9BrO
C -0.78 0.15 -2.24
H -1.03 -0.64 1.63
H -1.01 -2.21 2.53
H -1.22 -0.29 -3.12
C 1.37 -0.92 0.69
C 0.56 -0.06 -0.24
C -0.42 2.07 -0.83
H 2.11 -1.50 0.14
Br 0.25 -0.43 3.74
H 1.88 -0.30 1.43
H -0.58 3.11 -0.60
C -0.99 1.50 -1.96
H 0.15 -1.67 -1.60
C -0.01 -0.62 -1.39
C -0.42 -1.39 2.14
C 0.35 1.29 0.03
H 0.78 1.72 0.92
O 0.58 -1.90 1.37
H -1.59 2.10 -2.63

Vibrational wavenumbers, cm⁻¹: 29, 31, 108, 145, 254, 329, 370, 410, 429, 489, 597, 621, 628, 712, 763, 837, 864, 924, 938, 964, 992, 1010, 1016, 1020, 1050, 1108, 1144, 1175, 1199, 1241, 1262, 1303, 1314, 1340, 1364, 1403, 1489, 1501, 1507, 1534, 1635, 1655, 3054, 3091, 3126, 3175, 3177, 3189, 3197, 3199, 3209
Zero-point energy: 96.0 kcal/mol
Entropy at 298.15 K (vibrations below 60 cm^-1 counted as 60): 409.0 J/(mol K)
Rotational constants (GHz): 2.183, 0.450, 0.404

## CN(C)[C@@H]1CCOC[C@@H]1NS(=O)(=O)[C@H]1CCC[C@H](CCO)CC1, C16H32N2O4S

55
CN(C)[C@@H]1CCOC[C@@H]1NS(=O)(=O)[C@H]1CCC[C@H](CCO)CC1 C16H32N2O4S
H 5.16 -1.92 0.85
C 3.56 -0.52 1.27
H 3.12 -0.67 0.28
O -2.83 2.15 -5.18
H -0.56 -1.21 -1.92
C 0.63 1.02 3.08
H 2.21 -3.72 2.91
H 4.96 -1.52 2.57
H 1.52 -2.76 0.64
H -1.10 0.97 -3.71
C -3.76 1.27 -4.57
H -0.53 0.22 0.76
O -1.17 -1.95 2.28
C -2.93 0.78 -0.77
H -0.03 1.84 2.80
H -2.83 -1.34 -0.50
H 0.01 0.16 3.31
C 2.71 -2.76 2.81
H -3.89 2.43 -2.77
H -3.44 0.27 -4.86
H 1.18 1.32 3.99
H -4.75 1.43 -4.99
H -4.01 0.85 -0.61
H -0.08 1.62 -0.94
H -2.86 -0.44 1.00
H 0.95 -1.63 3.22
H 2.91 2.32 2.36
H 0.78 1.07 -2.35
H 2.92 -0.13 3.28
H 4.20 0.35 1.23
C 2.21 1.97 1.58
N 1.05 -2.07 1.20
C -1.32 1.29 -2.69
H -4.76 0.92 -2.73
C -2.44 -0.45 -0.01
C -2.68 0.71 -2.29
O -0.86 -3.17 0.13
C -0.93 -0.56 0.11
H 2.76 1.83 0.65
H 1.47 2.75 1.42
C -0.15 -0.50 -1.21
C 2.45 -0.34 2.30
N 1.53 0.74 1.97
C -3.82 1.38 -3.05
C 4.43 -1.72 1.63
H -2.50 1.69 -0.36
H 0.87 -0.80 -1.00
S -0.56 -2.07 0.99
H -3.14 3.05 -5.03
H -2.69 -0.35 -2.56
H 3.21 -2.51 3.75
C 1.71 -1.68 2.44
H -1.40 2.38 -2.73
C -0.14 0.92 -1.78
O 3.67 -2.91 1.78

Vibrational wavenumbers, cm⁻¹: 18, 25, 26, 46, 68, 76, 89, 108, 115, 137, 140, 161, 179, 195, 204, 217, 241, 250, 255, 260, 272, 295, 299, 327, 339, 347, 351, 365, 392, 394, 417, 441, 454, 476, 476, 494, 504, 531, 538, 558, 615, 631, 686, 733, 795, 822, 834, 842, 855, 876, 892, 898, 914, 919, 944, 952, 968, 986, 1006, 1031, 1040, 1044, 1050, 1056, 1068, 1075, 1083, 1102, 1104, 1117, 1118, 1138, 1140, 1149, 1153, 1167, 1175, 1182, 1198, 1202, 1221, 1222, 1256, 1256, 1275, 1276, 1291, 1297, 1299, 1302, 1320, 1322, 1331, 1342, 1346, 1357, 1360, 1363, 1373, 1380, 1382, 1388, 1393, 1393, 1401, 1404, 1409, 1417, 1421, 1426, 1445, 1450, 1476, 1477, 1484, 1487, 1492, 1493, 1499, 1501, 1505, 1506, 1510, 1512, 1515, 1516, 1525, 2882, 2938, 2947, 2986, 2994, 3001, 3001, 3016, 3018, 3021, 3033, 3034, 3045, 3050, 3052, 3062, 3064, 3074, 3084, 3086, 3087, 3091, 3094, 3098, 3106, 3108, 3115, 3120, 3135, 3137, 3594, 3848
Zero-point energy: 307.6 kcal/mol
Entropy at 298.15 K (vibrations below 60 cm^-1 counted as 60): 684.7 J/(mol K)
Rotational constants (GHz): 0.437, 0.123, 0.114

## NCN(C=O)CCF, C4H9FN2O

17
NCN(C=O)CCF C4H9FN2O
H -0.18 2.12 2.02
N 0.12 0.09 -0.71
H -1.46 1.20 0.06
H 0.30 -2.47 0.25
C -0.37 1.21 0.09
H -0.36 -1.58 -1.82
H -1.72 -0.80 -1.01
H 1.18 1.05 1.58
O 2.12 1.12 -1.06
F -0.51 0.15 2.21
H -0.89 -1.70 1.05
H 1.63 -0.69 -1.84
C 0.10 1.20 1.52
N -0.64 -2.10 0.16
H -0.01 2.13 -0.37
C 1.36 0.18 -1.23
C -0.69 -1.11 -0.89

Vibrational wavenumbers, cm⁻¹: 41, 76, 134, 144, 220, 300, 316, 377, 425, 448, 530, 669, 799, 876, 896, 921, 1007, 1031, 1078, 1114, 1138, 1202, 1216, 1278, 1341, 1392, 1400, 1413, 1424, 1433, 1452, 1470, 1499, 1516, 1683, 1742, 2987, 3058, 3069, 3076, 3115, 3121, 3143, 3516, 3602
Zero-point energy: 89.6 kcal/mol
Entropy at 298.15 K (vibrations below 60 cm^-1 counted as 60): 387.4 J/(mol K)
Rotational constants (GHz): 2.249, 1.827, 1.186

## CC(=O)[C@@H]1CSC[C@H]1C#CNC(=O)N[C@@H]1CCc2nccnc21, C16H18N4O2S

41
CC(=O)[C@@H]1CSC[C@H]1C#CNC(=O)N[C@@H]1CCc2nccnc21 C16H18N4O2S
C 1.26 -2.00 -2.44
O -1.63 4.36 1.58
C 0.19 1.92 -0.24
C -0.43 1.94 2.12
N 2.13 -1.07 2.64
H 1.91 -3.96 -1.81
H -0.70 2.55 2.99
H -3.26 -1.56 -3.07
H 1.10 3.21 1.23
H 2.83 -1.19 3.35
H 0.43 -1.18 0.85
C -0.78 4.05 0.77
H 1.50 -2.28 -3.47
C -0.22 -2.10 -2.17
N -1.20 -1.69 -2.96
C 2.06 -2.09 1.69
C -0.45 -2.67 -0.92
H -0.97 5.86 -0.33
C -2.43 -1.88 -2.46
N 1.10 -1.92 0.75
H 2.85 -2.68 -1.05
N -1.66 -2.86 -0.41
C -2.65 -2.45 -1.21
C 1.33 0.01 2.62
H 1.59 -0.98 -2.29
H -1.95 0.37 2.09
C 0.85 -2.98 -0.22
C 0.54 0.91 2.47
C -1.70 1.28 1.55
H -1.05 4.39 -1.31
C 1.86 -2.96 -1.39
H 1.08 1.30 -0.18
H 0.52 4.93 -0.71
H 0.84 -3.94 0.30
H 0.20 2.46 -1.18
C -0.54 4.87 -0.47
O 2.83 -3.04 1.74
H -3.66 -2.59 -0.85
H -2.53 1.98 1.57
C 0.10 2.83 0.99
S -1.29 0.85 -0.18

Vibrational wavenumbers, cm⁻¹: 4, 26, 38, 47, 52, 57, 62, 86, 97, 106, 138, 165, 171, 203, 207, 237, 297, 309, 313, 336, 350, 381, 409, 426, 441, 459, 463, 483, 509, 529, 552, 571, 581, 613, 633, 674, 678, 702, 712, 750, 759, 764, 798, 816, 840, 862, 873, 902, 912, 916, 929, 961, 986, 990, 997, 999, 1031, 1045, 1060, 1076, 1095, 1126, 1136, 1140, 1148, 1181, 1190, 1192, 1219, 1221, 1238, 1253, 1256, 1271, 1288, 1292, 1306, 1312, 1328, 1349, 1357, 1374, 1382, 1397, 1427, 1445, 1474, 1480, 1484, 1494, 1497, 1501, 1501, 1548, 1596, 1620, 1767, 1772, 2328, 3038, 3043, 3044, 3065, 3073, 3088, 3096, 3097, 3114, 3117, 3137, 3139, 3152, 3163, 3180, 3197, 3559, 3648
Zero-point energy: 204.9 kcal/mol
Entropy at 298.15 K (vibrations below 60 cm^-1 counted as 60): 647.6 J/(mol K)
Rotational constants (GHz): 0.340, 0.190, 0.145

## C[S@@](=O)c1cc(C(F)(F)F)no1, C5H4F3NO2S

16
C[S@@](=O)c1cc(C(F)(F)F)no1 C5H4F3NO2S
F 2.80 2.45 -0.18
F 2.50 1.95 -2.26
H -1.34 -2.51 0.35
H 1.19 0.24 1.45
O -1.03 0.57 -0.92
H -2.61 -1.61 -0.55
N 0.09 1.10 -1.56
C 1.05 1.01 -0.68
C -0.68 0.19 0.32
C -2.25 -1.93 0.42
F 3.31 0.49 -0.90
O -1.16 -0.90 2.61
S -1.91 -0.47 1.42
C 0.63 0.43 0.55
H -3.02 -2.49 0.95
C 2.43 1.49 -1.02

Vibrational wavenumbers, cm⁻¹: 17, 51, 91, 99, 162, 198, 230, 259, 332, 342, 388, 420, 431, 520, 558, 593, 662, 690, 734, 758, 838, 938, 954, 976, 981, 988, 1070, 1135, 1183, 1197, 1239, 1288, 1334, 1454, 1470, 1477, 1510, 1612, 3046, 3158, 3164, 3294
Zero-point energy: 59.8 kcal/mol
Entropy at 298.15 K (vibrations below 60 cm^-1 counted as 60): 445.3 J/(mol K)
Rotational constants (GHz): 2.060, 0.403, 0.373

## C[C@@H](CCc1ccccc1)N(C)C, C12H19N

32
C[C@@H](CCc1ccccc1)N(C)C C12H19N
H 2.88 -1.14 0.85
C 0.99 1.48 0.31
C -1.72 1.45 -2.36
C -0.03 -1.84 2.08
C -2.40 2.94 -0.60
H 0.18 -3.37 -0.38
H -3.58 2.54 -2.34
H -3.12 3.63 -0.17
H -1.92 0.98 -3.31
C 0.21 -0.89 0.91
C -0.54 1.19 -1.68
C 0.38 -2.45 -0.94
H 0.19 0.50 -2.09
H -1.01 3.16 1.03
H 1.68 0.28 1.97
N 1.06 -1.43 -0.16
H -0.79 -1.42 2.75
C -2.66 2.33 -1.82
C -0.27 1.80 -0.45
H 1.38 2.39 0.76
H -0.39 -2.81 1.74
H 1.74 1.09 -0.38
H 0.88 -2.00 2.66
C 0.75 0.44 1.42
H 0.04 0.84 2.14
C 2.35 -1.92 0.29
H 0.99 -2.71 -1.80
H 2.28 -2.81 0.93
H 2.95 -2.17 -0.58
H -0.75 -0.69 0.43
C -1.21 2.68 0.08
H -0.57 -2.05 -1.30

Vibrational wavenumbers, cm⁻¹: 28, 45, 59, 83, 141, 182, 217, 249, 261, 283, 290, 320, 359, 412, 412, 431, 497, 502, 534, 591, 629, 712, 733, 767, 785, 855, 863, 898, 934, 963, 987, 988, 1003, 1018, 1027, 1051, 1071, 1077, 1102, 1108, 1122, 1164, 1170, 1178, 1194, 1197, 1234, 1240, 1284, 1313, 1332, 1341, 1358, 1374, 1396, 1402, 1420, 1441, 1469, 1484, 1486, 1491, 1493, 1498, 1504, 1509, 1519, 1526, 1532, 1631, 1653, 2949, 2958, 3025, 3036, 3039, 3046, 3062, 3067, 3074, 3103, 3110, 3112, 3116, 3121, 3163, 3175, 3185, 3193, 3204
Zero-point energy: 180.3 kcal/mol
Entropy at 298.15 K (vibrations below 60 cm^-1 counted as 60): 479.5 J/(mol K)
Rotational constants (GHz): 1.424, 0.476, 0.430